Effects of one substituent (computed, gas phase, 298.15 K, ±0.5 kcal/mol)

Bond dissociation enthalpy:

substituent: molecule; product; bond dissociation enthalpy (kcal/mol)
phenyl: CS(=O)(=O)OCCCCc1ccccc1; CS(=O)(=O)OC[CH]CCc1ccccc1 + [H]; 99.0
amino: CS(=O)(=O)OCCCCN; CS(=O)(=O)OC[CH]CCN + [H]; 99.0
acetoxy: CC(=O)OCCCCOS(C)(=O)=O; CC(=O)OCC[CH]COS(C)(=O)=O + [H]; 99.2
ethyl: CCCCCCOS(C)(=O)=O; CCCC[CH]COS(C)(=O)=O + [H]; 99.5
methylsulfonyl: CS(=O)(=O)CCCCOS(C)(=O)=O; CS(=O)(=O)CC[CH]COS(C)(=O)=O + [H]; 99.7
formyl: CS(=O)(=O)OCCCCC=O; CS(=O)(=O)OC[CH]CCC=O + [H]; 99.8
H: CCCCOS(C)(=O)=O; CC[CH]COS(C)(=O)=O + [H]; 99.8
chloro: CS(=O)(=O)OCCCCCl; CS(=O)(=O)OC[CH]CCCl + [H]; 100.5

Deprotonation enthalpy:

substituent: molecule; product; deprotonation enthalpy (kcal/mol)
carboxy: O=C(O)C(O)C(=O)OCO; O=C(O)[C-](O)C(=O)OCO; 327.9
nitro: O=C(OCO)C(O)[N+](=O)[O-]; O=C(OCO)[C-](O)[N+](=O)[O-]; 332.1
cyano: N#CC(O)C(=O)OCO; N#C[C-](O)C(=O)OCO; 333.2
acetyl: CC(=O)C(O)C(=O)OCO; CC(=O)[C-](O)C(=O)OCO; 334.4
methoxycarbonyl: COC(=O)C(O)C(=O)OCO; COC(=O)[C-](O)C(=O)OCO; 342.0
phenyl: O=C(OCO)C(O)c1ccccc1; O=C(OCO)[C-](O)c1ccccc1; 345.8
methylthio: CSC(O)C(=O)OCO; CS[C-](O)C(=O)OCO; 352.5
aminomethyl: NCC(O)C(=O)OCO; NC[C-](O)C(=O)OCO; 358.6
benzyl: O=C(OCO)C(O)Cc1ccccc1; O=C(OCO)[C-](O)Cc1ccccc1; 358.8
H: O=C(CO)OCO; O=C([CH-]O)OCO; 360.8
isopropyl: CC(C)C(O)C(=O)OCO; CC(C)[C-](O)C(=O)OCO; 360.9
acetoxy: CC(=O)OC(O)C(=O)OCO; CC(=O)O[C-](O)C(=O)OCO; 362.9

Proton affinity:

substituent: molecule; product; proton affinity (kcal/mol)
nitro: O=CC(O)C(=O)OC[N+](=O)[O-]; O=CC([OH2+])C(=O)OC[N+](=O)[O-]; 183.9
trifluoromethyl: O=CC(O)C(=O)OCC(F)(F)F; O=CC([OH2+])C(=O)OCC(F)(F)F; 185.6
fluoro: O=CC(O)C(=O)OCF; O=CC([OH2+])C(=O)OCF; 186.2
bromo: O=CC(O)C(=O)OCBr; O=CC([OH2+])C(=O)OCBr; 186.9
mercapto: O=CC(O)C(=O)OCS; O=CC([OH2+])C(=O)OCS; 189.7
ethynyl: C#CCOC(=O)C(O)C=O; C#CCOC(=O)C([OH2+])C=O; 190.8
methylthio: CSCOC(=O)C(O)C=O; CSCOC(=O)C([OH2+])C=O; 192.2
isopropyl: CC(C)COC(=O)C(O)C=O; CC(C)COC(=O)C([OH2+])C=O; 193.3
tert-butyl: CC(C)(C)COC(=O)C(O)C=O; CC(C)(C)COC(=O)C([OH2+])C=O; 193.6
cyclopropyl: O=CC(O)C(=O)OCC1CC1; O=CC([OH2+])C(=O)OCC1CC1; 194.1
methylsulfonyl: CS(=O)(=O)COC(=O)C(O)C=O; CS(=O)(=O)COC(=O)C([OH2+])C=O; 194.2
acetoxy: CC(=O)OCOC(=O)C(O)C=O; CC(=O)OCOC(=O)C([OH2+])C=O; 195.4